# Electron affinities of radicals, computed (gas phase, 298.15 K, ±0.03 eV)

| radical | anion | electron affinity (eV) |
| --- | --- | --- |
| O=S(=O)(NB(O)O)[C]1CC(B(O)O)CC1C(F)F | O=S(=O)(NB(O)O)[C-]1CC(B(O)O)CC1C(F)F | 2.383 |
| O=S(=O)(Cc1ccnnc1C(F)(F)F)[C]1CCCC2OCCC12 | O=S(=O)(Cc1ccnnc1C(F)(F)F)[C-]1CCCC2OCCC12 | 2.476 |
| O=S(=O)(NC(=NO)c1cc2cnsc2cc1[S])c1cncnn1 | O=S(=O)(NC(=NO)c1cc2cnsc2cc1[S-])c1cncnn1 | 3.449 |
| O=S(=O)([CH]c1ccnnc1C(F)(F)F)C1CCCC2OCCC21 | O=S(=O)([CH-]c1ccnnc1C(F)(F)F)C1CCCC2OCCC21 | 3.544 |
| [O]B(O)C1CC(C(F)F)C(S(=O)(=O)NB(O)O)C1 | O=S(=O)(NB(O)O)C1CC(B([O-])O)CC1C(F)F | 3.707 |
| [O]B(O)NS(=O)(=O)C1CC(B(O)O)CC1C(F)F | O=S(=O)(NB([O-])O)C1CC(B(O)O)CC1C(F)F | 3.892 |
| O=S(=O)([N]C(=NO)c1cc2cnsc2cc1S)c1cncnn1 | O=S(=O)([N-]C(=NO)c1cc2cnsc2cc1S)c1cncnn1 | 4.022 |
| O=S(=O)([N]B(O)O)C1CC(B(O)O)CC1C(F)F | O=S(=O)([N-]B(O)O)C1CC(B(O)O)CC1C(F)F | 4.363 |
| O=S(=O)([N]C(F)(F)F)c1cscn1 | O=S(=O)([N-]C(F)(F)F)c1cscn1 | 4.528 |
| O=S(=O)([N]C(F)(F)F)c1nnon1 | O=S(=O)([N-]C(F)(F)F)c1nnon1 | 5.210 |